## Vibrations (computed, gas phase, harmonic)

### c1cnnc(CC[C@H]2CCN[C@H]3CCC[C@@H]3C2)c1, C15H23N3

Vibrational wavenumbers, cm⁻¹: 19, 35, 40, 72, 95, 130, 150, 192, 212, 242, 288, 309, 317, 367, 374, 378, 401, 433, 457, 475, 525, 554, 577, 610, 638, 646, 759, 766, 783, 801, 806, 826, 849, 874, 880, 926, 937, 938, 954, 957, 972, 998, 1009, 1010, 1029, 1037, 1065, 1068, 1077, 1094, 1101, 1108, 1118, 1131, 1152, 1167, 1174, 1187, 1191, 1212, 1217, 1233, 1242, 1260, 1276, 1278, 1298, 1307, 1327, 1334, 1338, 1339, 1350, 1358, 1366, 1375, 1381, 1395, 1397, 1411, 1428, 1430, 1472, 1482, 1484, 1486, 1494, 1496, 1498, 1504, 1505, 1514, 1600, 1630, 2924, 2931, 2996, 3005, 3011, 3020, 3023, 3031, 3046, 3048, 3051, 3057, 3064, 3066, 3070, 3090, 3091, 3108, 3118, 3184, 3192, 3212, 3514
Zero-point energy: 229.9 kcal/mol
Entropy at 298.15 K (vibrations below 60 cm^-1 counted as 60): 528.8 J/(mol K)
Rotational constants (GHz): 0.678, 0.245, 0.226

### c1cnnc(CC[C@H]2CCN[C@@H]3CCC[C@H]3C2)c1, C15H23N3

Vibrational wavenumbers, cm⁻¹: 20, 27, 37, 42, 81, 112, 137, 178, 193, 214, 252, 305, 320, 339, 353, 373, 380, 426, 477, 506, 529, 555, 610, 616, 634, 639, 711, 764, 777, 779, 801, 816, 824, 854, 871, 912, 925, 950, 958, 968, 974, 997, 1006, 1010, 1032, 1034, 1054, 1067, 1075, 1101, 1104, 1111, 1115, 1127, 1149, 1159, 1170, 1184, 1202, 1206, 1219, 1234, 1258, 1268, 1276, 1280, 1284, 1286, 1310, 1325, 1328, 1332, 1345, 1353, 1363, 1376, 1391, 1395, 1401, 1404, 1417, 1430, 1471, 1477, 1490, 1491, 1494, 1497, 1501, 1507, 1513, 1522, 1600, 1630, 2967, 2995, 3006, 3010, 3013, 3017, 3028, 3034, 3039, 3042, 3052, 3060, 3063, 3072, 3084, 3090, 3102, 3116, 3119, 3185, 3193, 3211, 3524
Zero-point energy: 229.6 kcal/mol
Entropy at 298.15 K (vibrations below 60 cm^-1 counted as 60): 537.9 J/(mol K)
Rotational constants (GHz): 0.778, 0.225, 0.217

### c1cnnc(CC[C@H]2CCN[C@@H]3CCC[C@@H]3C2)c1, C15H23N3

Vibrational wavenumbers, cm⁻¹: 19, 23, 48, 68, 84, 141, 165, 202, 231, 257, 273, 299, 330, 354, 373, 375, 409, 434, 448, 531, 550, 563, 608, 624, 640, 644, 738, 769, 776, 786, 814, 818, 859, 867, 879, 894, 929, 943, 955, 962, 972, 1006, 1009, 1016, 1030, 1035, 1041, 1051, 1067, 1069, 1087, 1103, 1108, 1125, 1159, 1174, 1176, 1197, 1203, 1212, 1226, 1234, 1256, 1258, 1277, 1284, 1306, 1311, 1316, 1326, 1338, 1348, 1359, 1359, 1372, 1376, 1382, 1399, 1402, 1413, 1424, 1430, 1471, 1476, 1487, 1488, 1491, 1492, 1498, 1503, 1506, 1512, 1600, 1630, 2931, 2954, 3001, 3006, 3022, 3025, 3028, 3030, 3034, 3039, 3049, 3065, 3069, 3072, 3075, 3092, 3097, 3105, 3107, 3181, 3192, 3210, 3530
Zero-point energy: 230.1 kcal/mol
Entropy at 298.15 K (vibrations below 60 cm^-1 counted as 60): 527.7 J/(mol K)
Rotational constants (GHz): 0.721, 0.219, 0.194

### c1cnnc(CCC[C@]23CCCCC[C@@H]2CCCC3)c1, C18H28N2

Vibrational wavenumbers, cm⁻¹: 8, 25, 35, 69, 100, 114, 137, 169, 192, 208, 224, 290, 298, 302, 319, 342, 364, 371, 374, 395, 403, 453, 461, 487, 516, 526, 562, 583, 603, 638, 707, 756, 770, 792, 797, 806, 828, 831, 848, 867, 872, 888, 898, 943, 956, 964, 966, 977, 983, 1005, 1008, 1010, 1032, 1045, 1064, 1067, 1077, 1094, 1103, 1107, 1110, 1120, 1129, 1134, 1146, 1171, 1176, 1194, 1217, 1225, 1228, 1243, 1258, 1266, 1276, 1288, 1298, 1303, 1325, 1329, 1344, 1353, 1365, 1369, 1373, 1374, 1380, 1380, 1387, 1393, 1400, 1402, 1410, 1413, 1430, 1471, 1480, 1486, 1488, 1489, 1491, 1494, 1498, 1500, 1503, 1506, 1510, 1516, 1599, 1630, 2987, 3004, 3008, 3011, 3012, 3013, 3022, 3025, 3025, 3028, 3031, 3040, 3045, 3051, 3059, 3061, 3063, 3065, 3067, 3068, 3072, 3077, 3080, 3104, 3108, 3184, 3192, 3211
Zero-point energy: 273.4 kcal/mol
Entropy at 298.15 K (vibrations below 60 cm^-1 counted as 60): 564.5 J/(mol K)
Rotational constants (GHz): 0.617, 0.195, 0.185

### c1cnnc(CNc2nnon2)c1, C6H6N6O

Vibrational wavenumbers, cm⁻¹: 32, 49, 82, 121, 189, 216, 313, 342, 374, 453, 498, 562, 612, 634, 641, 759, 760, 787, 799, 806, 870, 917, 960, 1012, 1022, 1032, 1049, 1067, 1104, 1113, 1152, 1183, 1216, 1254, 1268, 1287, 1384, 1431, 1448, 1481, 1516, 1545, 1603, 1636, 1670, 3002, 3061, 3192, 3200, 3217, 3575
Zero-point energy: 85.1 kcal/mol
Entropy at 298.15 K (vibrations below 60 cm^-1 counted as 60): 426.3 J/(mol K)
Rotational constants (GHz): 3.354, 0.339, 0.309